Acidities (calculated, gas phase, 298.15 K, ±0.6 kcal/mol)

**C#CC=C=CC(F)(F)F**

{"ion_formed": "[C-]#CC=C=CC(F)(F)F", "atom": "C", "deprotonation_enthalpy_kcal_per_mol": 364.1}

**CN(C)c1cccc(C(=O)CC(C)(C)C)c1**

{"ion_formed": "CN(C)c1cccc(C(=O)[CH-]C(C)(C)C)c1", "atom": "C", "deprotonation_enthalpy_kcal_per_mol": 359.0}